Computed tautomeric equilibria (gas phase, 298.15 K, ±1.4 to 3 kJ/mol)

tautomer A: tautomer B; ΔH (A to B) (kJ/mol); ΔG (A to B) (kJ/mol)
CC(CC#N)CC(=O)O: CC(C=C(O)O)CC#N; 108; 105
C=NCNC(C)=O: C=NCN=C(C)O; 44; 48
C=NCNC(C)=O: C=NCNC(=C)O; 99; 102
CC(=O)Oc1ccnc(-c2ccccc2)c1: C=C(O)Oc1ccnc(-c2ccccc2)c1; 104; 106
CC(=O)N(C)CCF: C=C(O)N(C)CCF; 103; 105
C#CN1CC(C(=O)OC)CC1=O: C#CN1CC(C(=O)OC)C=C1O; 95; 95
C#CN1CC(C(=O)OC)CC1=O: C#CN1CC(=C(O)OC)CC1=O; 111; 108
C#CN1CC(C(=O)OC)CC1=O: C#CN1CC(=C(O)OC)C=C1O; 194; 191
O=C1CC(=O)N(C(F)F)C(=O)N1: O=c1cc(O)n(C(F)F)c(=O)[nH]1; 34; 37
O=C1CC(=O)N(C(F)F)C(=O)N1: O=c1cc(O)n(C(F)F)c(O)n1; 117; 120
O=C1CC(=O)N(C(F)F)C(=O)N1: O=C1CC(=O)N(C(F)F)C(O)=N1; 72; 74
O=C1CC(=O)N(C(F)F)C(=O)N1: O=c1nc(O)cc(O)n1C(F)F; 70; 73
O=c1cc(Br)[nH]c(=O)[nH]1: O=c1cc(Br)[nH]c(O)n1; 72; 72
O=c1cc(Br)[nH]c(=O)[nH]1: O=c1nc(O)cc(Br)[nH]1; 45; 46
O=c1cc(Br)[nH]c(=O)[nH]1: O=C1CC(Br)=NC(O)=N1; 113; 111
O=c1cc(Br)[nH]c(=O)[nH]1: O=c1nc(Br)cc(O)[nH]1; 69; 69
O=CCCCOc1ccccc1: OC=CCCOc1ccccc1; 28; 31
C=CC(OC=COC(C)=O)c1ccc(N)cc1: C=CC(OC=COC(=C)O)c1ccc(N)cc1; 111; 117
CC(=O)OCC(O)C(O)C(C)=O: C=C(O)OCC(O)=C(O)C(C)O; 164; 159
CC(=O)OCC(O)C(O)C(C)=O: C=C(O)OCC(O)C(=O)C(C)O; 128; 124
CC(=O)OCC(O)C(O)C(C)=O: C=C(O)OCC(=O)C(O)C(C)O; 129; 126
CC(=O)OCC(O)C(O)C(C)=O: C=C(O)OCC(O)C(O)C(=C)O; 162; 164
O=[N+]([O-])C1CCC1C1CCC1: [O-][N+](O)=C1CCC1C1CCC1; 60; 59
O=C(O)CC1CCC(c2ccccc2)C1: OC(O)=CC1CCC(c2ccccc2)C1; 109; 108